**Computed conformers of CS[C@H]1C=C[C@H](C2CC2)C=C1 (isolated molecules, atoms numbered as in the SMILES, hydrogens last, ±0.1 kcal/mol)**

conformer: shape | relative energy (kcal/mol)
1: C1-S2-C3-C4 -63°; C5-C6-C7-C8 152° | 0.00
2: C1-S2-C3-C4 -63°; C5-C6-C7-C8 -42° | 1.46
3: C1-S2-C3-C4 74°; C5-C6-C7-C8 83° | 2.70
4: C1-S2-C3-C4 76°; C5-C6-C7-C8 -43° | 4.02
5: C1-S2-C3-C4 162°; C5-C6-C7-C8 -44° | 4.09